Heats of reaction, calculated (isolated molecules, 298.15 K, ±0.7 kcal/mol)

{"reaction": "Fc1cccc(C2CC2)n1 + chlorine (ClCl) ⇌ Fc1cccc(C2(Cl)CC2)n1 + hydrogen chloride (Cl)", "type": "chlorination of a saturated carbon", "heat_of_reaction_kcal_per_mol": -29.8}
{"reaction": "Fc1cccc(C2CC2)n1 + nitric acid (O[N+](=O)[O-]) ⇌ O=[N+]([O-])c1ccc(C2CC2)nc1F + water (O)", "type": "nitration of the aromatic ring with nitric acid", "heat_of_reaction_kcal_per_mol": -24.8}
{"reaction": "Fc1cccc(Cc2ccccc2)n1 + chlorine (ClCl) ⇌ Fc1cccc(Cc2ccccc2Cl)n1 + hydrogen chloride (Cl)", "type": "chlorination of the aromatic ring", "heat_of_reaction_kcal_per_mol": -30.2}
{"reaction": "Fc1cccc(Cc2ccccc2)n1 + nitric acid (O[N+](=O)[O-]) ⇌ O=[N+]([O-])c1ccc(Cc2ccccc2)nc1F + water (O)", "type": "nitration of the aromatic ring with nitric acid", "heat_of_reaction_kcal_per_mol": -22.4}
{"reaction": "Fc1cccc(S)n1 + chlorine (ClCl) ⇌ Fc1ccc(Cl)c(S)n1 + hydrogen chloride (Cl)", "type": "chlorination of the aromatic ring", "heat_of_reaction_kcal_per_mol": -27.5}
{"reaction": "Fc1cccc(S)n1 + nitric acid (O[N+](=O)[O-]) ⇌ O=[N+]([O-])c1ccc(F)nc1S + water (O)", "type": "nitration of the aromatic ring with nitric acid", "heat_of_reaction_kcal_per_mol": -26.3}
{"reaction": "N#Cc1cccc(Br)n1 + hydrogen chloride (Cl) ⇌ N#Cc1cccc(Cl)n1 + hydrogen bromide (Br)", "type": "exchange of bromine for chlorine", "heat_of_reaction_kcal_per_mol": 0.5}
{"reaction": "N#Cc1cccc(Br)n1 + nitric acid (O[N+](=O)[O-]) ⇌ N#Cc1ccc([N+](=O)[O-])c(Br)n1 + water (O)", "type": "nitration of the aromatic ring with nitric acid", "heat_of_reaction_kcal_per_mol": -19.5}